Calculated bond dissociation enthalpy by substituent (gas phase, 298.15 K, machine-learned potential, ±0.5 kcal/mol):

substituent: molecule | product | bond dissociation enthalpy (kcal/mol)
aminomethyl: NCC[SiH2]O | NCC[SiH]O + [H] | 93.4
H: C[SiH2]O | C[SiH]O + [H] | 93.4
4-nitrophenyl: O=[N+]([O-])c1ccc(C[SiH2]O)cc1 | O=[N+]([O-])c1ccc(C[SiH]O)cc1 + [H] | 93.6
formyl: O=CC[SiH2]O | O=CC[SiH]O + [H] | 93.7
phenyl: O[SiH2]Cc1ccccc1 | O[SiH]Cc1ccccc1 + [H] | 93.9
trifluoromethyl: O[SiH2]CC(F)(F)F | O[SiH]CC(F)(F)F + [H] | 94.1

dimethylamino: CN(C)CC(O)(C#N)c1cccs1 | CN(C)C[C](O)c1cccs1 + [C]#N | 96.5
chloro: N#CC(O)(CCl)c1cccs1 | [C]#N + O[C](CCl)c1cccs1 | 97.0
H: CC(O)(C#N)c1cccs1 | C[C](O)c1cccs1 + [C]#N | 98.4
4-cyanophenyl: N#Cc1ccc(CC(O)(C#N)c2cccs2)cc1 | N#Cc1ccc(C[C](O)c2cccs2)cc1 + [C]#N | 99.5
cyclobutyl: N#CC(O)(CC1CCC1)c1cccs1 | [C]#N + O[C](CC1CCC1)c1cccs1 | 99.5
4-fluorophenyl: N#CC(O)(Cc1ccc(F)cc1)c1cccs1 | [C]#N + O[C](Cc1ccc(F)cc1)c1cccs1 | 100.0

bromo: N#CCC(N)CBr | N#CC[CH]CBr + [NH2] | 85.7
tert-butyl: CC(C)(C)CC(N)CC#N | CC(C)(C)C[CH]CC#N + [NH2] | 86.0
methylsulfonyl: CS(=O)(=O)CC(N)CC#N | CS(=O)(=O)C[CH]CC#N + [NH2] | 86.3
mercapto: N#CCC(N)CS | N#CC[CH]CS + [NH2] | 87.2
aminomethyl: N#CCC(N)CCN | N#CC[CH]CCN + [NH2] | 87.4
methylthio: CSCC(N)CC#N | CSC[CH]CC#N + [NH2] | 87.4
trifluoromethyl: N#CCC(N)CC(F)(F)F | N#CC[CH]CC(F)(F)F + [NH2] | 87.4
dimethylamino: CN(C)CC(N)CC#N | CN(C)C[CH]CC#N + [NH2] | 87.7
ethyl: CCCC(N)CC#N | CCC[CH]CC#N + [NH2] | 87.8
formyl: N#CCC(N)CC=O | N#CC[CH]CC=O + [NH2] | 88.0
acetyl: CC(=O)CC(N)CC#N | CC(=O)C[CH]CC#N + [NH2] | 88.0
phenyl: N#CCC(N)Cc1ccccc1 | N#CC[CH]Cc1ccccc1 + [NH2] | 88.5
vinyl: C=CCC(N)CC#N | C=CC[CH]CC#N + [NH2] | 88.5
methoxycarbonyl: COC(=O)CC(N)CC#N | COC(=O)C[CH]CC#N + [NH2] | 88.5
hydroxymethyl: N#CCC(N)CCO | N#CC[CH]CCO + [NH2] | 88.6
fluoro: N#CCC(N)CF | N#CC[CH]CF + [NH2] | 88.9
amino: N#CCC(N)CN | N#CC[CH]CN + [NH2] | 89.1
ethynyl: C#CCC(N)CC#N | C#CC[CH]CC#N + [NH2] | 89.6
cyano: N#CCC(N)CC#N | N#CC[CH]CC#N + [NH2] | 89.6
hydroxy: N#CCC(N)CO | N#CC[CH]CO + [NH2] | 90.3